**Calculated reaction thermochemistry (isolated molecules, 298.15 K, machine-learned potential, ±0.7 kcal/mol)**

{"reaction": "CCC(Br)CO + formic acid, O=CO = O=C(O)CC(Br)CO + methane, C", "type": "reverse of the exchange of groups with methane", "heat_of_reaction_kcal_per_mol": -8.1, "delta_g_kcal_per_mol": -6.2}
{"reaction": "CC(Br)CC(=O)O + methanol, CO = O=C(O)CC(Br)CO + methane, C", "type": "reverse of the exchange of groups with methane", "heat_of_reaction_kcal_per_mol": -6.1, "delta_g_kcal_per_mol": -3.9}
{"reaction": "CC(O)(C#N)c1cccc2cc[nH]c12 = CC(=O)c1cccc2cc[nH]c12 + hydrogen cyanide, C#N", "type": "reverse of the addition of hydrogen cyanide to the carbonyl group", "heat_of_reaction_kcal_per_mol": 4.4, "delta_g_kcal_per_mol": -7.0}
{"reaction": "CC(O)(O)c1cccc2cc[nH]c12 = CC(=O)c1cccc2cc[nH]c12 + water, O", "type": "reverse of the hydration of the carbonyl group", "heat_of_reaction_kcal_per_mol": -0.5, "delta_g_kcal_per_mol": -12.3}
{"reaction": "O=C(O)C1(Cl)CSCC(C#Cc2ncn[nH]2)C1 + hydrogen chloride, Cl = O=C(O)C1CSCC(C#Cc2ncn[nH]2)C1 + chlorine, ClCl", "type": "reverse of the chlorination of a saturated carbon", "heat_of_reaction_kcal_per_mol": 26.0, "delta_g_kcal_per_mol": 25.3}
{"reaction": "C#Cc1ncn[nH]1 + CC1CSCC(C(=O)O)C1 = O=C(O)C1CSCC(C#Cc2ncn[nH]2)C1 + methane, C", "type": "reverse of the exchange of groups with methane", "heat_of_reaction_kcal_per_mol": -7.2, "delta_g_kcal_per_mol": -4.9}
{"reaction": "CC(=O)C1CC(N)CCC1C(F)(F)F + acetic acid, CC(=O)O = CC(=O)NC1CCC(C(F)(F)F)C(C(C)=O)C1 + water, O", "type": "reverse of the hydrolysis of the C(=O)-N bond", "heat_of_reaction_kcal_per_mol": -6.3, "delta_g_kcal_per_mol": -4.2}
{"reaction": "CC(=O)NC1CCC(C(F)(F)F)C(C(C)(O)C#N)C1 = CC(=O)NC1CCC(C(F)(F)F)C(C(C)=O)C1 + hydrogen cyanide, C#N", "type": "reverse of the addition of hydrogen cyanide to the carbonyl group", "heat_of_reaction_kcal_per_mol": 4.0, "delta_g_kcal_per_mol": -6.9}
{"reaction": "N#CC(N)(O)CC(O)O = N#CC(N)(O)CC=O + water, O", "type": "reverse of the hydration of the carbonyl group", "heat_of_reaction_kcal_per_mol": 7.5, "delta_g_kcal_per_mol": -4.0}
{"reaction": "NC(=O)C(N)(O)CC=O = N#CC(N)(O)CC=O + water, O", "type": "reverse of the addition of water to the C≡N bond", "heat_of_reaction_kcal_per_mol": 24.5, "delta_g_kcal_per_mol": 13.1}
{"reaction": "C=CNC(C(Br)CBr)[Si](C)(C)C = C=CNC(C=C)[Si](C)(C)C + bromine, BrBr", "type": "reverse of the addition of bromine to the C=C bond", "heat_of_reaction_kcal_per_mol": 30.0, "delta_g_kcal_per_mol": 17.9}
{"reaction": "C=CNC(C(C)Cl)[Si](C)(C)C = C=CNC(C=C)[Si](C)(C)C + hydrogen chloride, Cl", "type": "reverse of the addition of hydrogen chloride to the C=C bond", "heat_of_reaction_kcal_per_mol": 16.8, "delta_g_kcal_per_mol": 5.9}